Conformers (computed, gas phase, atoms numbered as in the SMILES, hydrogens last, ±0.4 kJ/mol):

**O=C(N[C@@H]1c2nocc2[C@H](CC(F)F)[C@@H]1Br)c1ccccc1**

conformer: shape | energy above the lowest (kJ/mol)
1: O1-C2-N3-C4 5°; C2-N3-C4-C5 -177°; C9-C10-C11-C12 76°; C10-C11-C12-F13 58°; O1-C2-C17-C18 157° | 0.00
2: O1-C2-N3-C4 2°; C2-N3-C4-C5 -173°; C9-C10-C11-C12 76°; C10-C11-C12-F13 58°; O1-C2-C17-C18 -157° | 1.40
3: O1-C2-N3-C4 2°; C2-N3-C4-C5 -174°; C9-C10-C11-C12 -177°; C10-C11-C12-F13 -58°; O1-C2-C17-C18 21° | 3.55
4: O1-C2-N3-C4 5°; C2-N3-C4-C5 -177°; C9-C10-C11-C12 69°; C10-C11-C12-F13 180°; O1-C2-C17-C18 158° | 4.99
5: O1-C2-N3-C4 3°; C2-N3-C4-C5 -172°; C9-C10-C11-C12 69°; C10-C11-C12-F13 180°; O1-C2-C17-C18 21° | 6.55

**O=C(N[C@@H]1c2nocc2[C@H](CC(F)F)[C@H]1Br)c1ccccc1**

1: O1-C2-N3-C4 4°; C2-N3-C4-C5 55°; C9-C10-C11-C12 76°; C10-C11-C12-F13 58°; O1-C2-C17-C18 -154° | 0.00
2: O1-C2-N3-C4 -9°; C2-N3-C4-C5 -177°; C9-C10-C11-C12 63°; C10-C11-C12-F13 176°; O1-C2-C17-C18 17° | 4.65
3: O1-C2-N3-C4 -8°; C2-N3-C4-C5 -176°; C9-C10-C11-C12 80°; C10-C11-C12-F13 -62°; O1-C2-C17-C18 -160° | 5.84
4: O1-C2-N3-C4 -9°; C2-N3-C4-C5 -180°; C9-C10-C11-C12 175°; C10-C11-C12-F13 -63°; O1-C2-C17-C18 157° | 8.46
5: O1-C2-N3-C4 -4°; C2-N3-C4-C5 -176°; C9-C10-C11-C12 -64°; C10-C11-C12-F13 62°; O1-C2-C17-C18 19° | 8.82

**O=C(N[C@@H]1c2scnc2N[C@@H]1O)c1ccc(CCO)cc1F**

1: O1-C2-N3-C4 1°; C2-N3-C4-C5 175°; N10-C11-O12-H28 163°; O1-C2-C13-C14 5°; C15-C16-C17-C18 93°; hydrogen bond O12-H···O1 2.29 Å | 0.00
2: O1-C2-N3-C4 -6°; C2-N3-C4-C5 -138°; N10-C11-O12-H28 -68°; O1-C2-C13-C14 -4°; C15-C16-C17-C18 -84° | 1.56
3: O1-C2-N3-C4 0°; C2-N3-C4-C5 173°; N10-C11-O12-H28 163°; O1-C2-C13-C14 4°; C15-C16-C17-C18 -83°; hydrogen bond O12-H···O1 2.28 Å | 3.19
4: O1-C2-N3-C4 1°; C2-N3-C4-C5 174°; N10-C11-O12-H28 163°; O1-C2-C13-C14 4°; C15-C16-C17-C18 89°; hydrogen bond O12-H···O1 2.29 Å | 4.44
5: O1-C2-N3-C4 7°; C2-N3-C4-C5 58°; N10-C11-O12-H28 -51°; O1-C2-C13-C14 -2°; C15-C16-C17-C18 84°; hydrogen bond O12-H···O1 2.02 Å | 8.50

**O=C(N[C@@H]1c2scnc2N[C@H]1O)c1ccc(CCO)cc1F**

1: O1-C2-N3-C4 -1°; C2-N3-C4-C5 180°; N10-C11-O12-H28 -175°; O1-C2-C13-C14 2°; C15-C16-C17-C18 -97° | 0.00
2: O1-C2-N3-C4 -2°; C2-N3-C4-C5 177°; N10-C11-O12-H28 175°; O1-C2-C13-C14 -2°; C15-C16-C17-C18 80°; hydrogen bond O12-H···O1 2.01 Å | 0.51
3: O1-C2-N3-C4 -1°; C2-N3-C4-C5 180°; N10-C11-O12-H28 -175°; O1-C2-C13-C14 1°; C15-C16-C17-C18 -84° | 1.27
4: O1-C2-N3-C4 0°; C2-N3-C4-C5 -178°; N10-C11-O12-H28 -172°; O1-C2-C13-C14 1°; C15-C16-C17-C18 -83° | 1.29
5: O1-C2-N3-C4 4°; C2-N3-C4-C5 63°; N10-C11-O12-H28 -26°; O1-C2-C13-C14 1°; C15-C16-C17-C18 92° | 5.28